**Calculated reaction enthalpies from bond strengths (gas phase, 298.15 K, bond dissociation enthalpies in kcal/mol, ±0.5 kcal/mol)**

Fc1onc(Cl)c1Cl + N → Nc1onc(Cl)c1Cl + F: ΔH -16.1 kcal/mol
  broken: C-F in Fc1onc(Cl)c1Cl 129.1, N-H in N 107.2
  formed: C-N in Nc1onc(Cl)c1Cl 116.1, F-H in F 136.3